A molecule relaxed and distorted, computed positions (Å). Atoms in the order of the SMILES, hydrogens last

FC/C=C\C=C\Cc1ccccc1

1.668 eV higher:
atom	x (Å)	y (Å)	z (Å)
F1	0.698	-2.341	3.773
C2	1.187	-1.891	2.597
C3	1.932	-0.650	2.830
C4	1.844	0.549	2.179
C5	1.010	0.728	0.965
C6	0.932	1.823	0.239
C7	0.160	2.136	-0.985
C8	-0.749	0.922	-1.406
C9	-0.146	-0.031	-2.358
C10	-0.936	-1.118	-2.678
C11	-2.236	-1.389	-2.174
C12	-2.746	-0.398	-1.261
C13	-2.037	0.622	-0.931
H14	0.443	-1.869	1.845
H15	1.954	-2.644	2.262
H16	2.582	-0.636	3.699
H17	2.394	1.334	2.418
H18	0.321	-0.153	0.601
H19	1.562	2.678	0.646
H20	-0.577	2.932	-0.732
H21	0.747	2.481	-1.787
H22	0.830	0.174	-2.676
H23	-0.432	-1.882	-3.355
H24	-2.699	-2.277	-2.370
H25	-3.792	-0.516	-0.967
H26	-2.380	1.411	-0.285

Relaxed:
atom	x (Å)	y (Å)	z (Å)
F1	0.696	-2.354	3.794
C2	1.233	-1.887	2.595
C3	1.940	-0.602	2.842
C4	1.822	0.517	2.111
C5	0.975	0.695	0.942
C6	0.943	1.838	0.244
C7	0.095	2.095	-0.971
C8	-0.712	0.909	-1.416
C9	-0.170	-0.026	-2.297
C10	-0.891	-1.152	-2.674
C11	-2.172	-1.359	-2.171
C12	-2.723	-0.434	-1.291
C13	-1.996	0.691	-0.918
H14	0.414	-1.791	1.887
H15	1.921	-2.656	2.240
H16	2.616	-0.609	3.687
H17	2.417	1.376	2.398
H18	0.350	-0.130	0.624
H19	1.576	2.661	0.563
H20	-0.569	2.938	-0.762
H21	0.746	2.423	-1.786
H22	0.828	0.131	-2.686
H23	-0.459	-1.866	-3.361
H24	-2.736	-2.234	-2.463
H25	-3.718	-0.586	-0.899
H26	-2.427	1.408	-0.230